Isomers (calculated, gas phase, 298.15 K, from a machine-learned potential, ±1 kJ/mol)

C8H10O6:

isomer: enthalpy above the lowest of these (kJ/mol)
- COC(=O)[C@@H]1C[C@H](C(=O)OC)OC1=O: 1
- COC(=O)[C@@H]1C[C@@H](C(=O)OC)OC1=O: 0

C10H10FNO2:

- O=C(O)C[N@@]1C[C@H]1c1ccc(F)cc1: 8
- O=C(O)C[N@@]1C[C@@H]1c1ccc(F)cc1: 0

C11H12N2:

- CN(/C=C\c1ccccc1)CC#N: 13
- CN(/C=C/c1ccccc1)CC#N: 0

C4H10O3S:

- CO[C@@](C)(O)[S@](C)=O: 4
- CO[C@@](C)(O)[S@@](C)=O: 0

C15H17NO3S3:

- C#C/C=C\c1c(OC)cc(S(=O)(=O)[C@@H]2CNSC2)cc1SC: 8
- C#C/C=C/c1c(OC)cc(S(=O)(=O)[C@@H]2CNSC2)cc1SC: 0

C11H18BrFN4O3S:

- CC[C@@H](Oc1c(C(C)C)nnc(Br)c1S(N)(=O)=O)[C@@H](N)F: 0
- CC[C@@H](Oc1c(C(C)C)nnc(Br)c1S(N)(=O)=O)[C@H](N)F: 0